Reaction enthalpies from bond strengths, calculated (gas phase, 298.15 K, bond dissociation enthalpies in kcal/mol, ±0.5 kcal/mol)

FC(F)(F)c1cnc(Br)cn1 + methane, C → bromomethane, CBr + FC(F)(F)c1cnccn1: ΔH 3.3 kcal/mol
  broken: Br-C in FC(F)(F)c1cnc(Br)cn1 77.0, C-H in methane, C 104.7
  formed: Br-C in bromomethane, CBr 70.2, C-H in FC(F)(F)c1cnccn1 108.2